## Computed isomers of C13H13F3 (gas phase, 298.15 K, machine-learned potential, ±0.03 eV)

| isomer | relative enthalpy (eV) |
| --- | --- |
| C=CC/C=C/Cc1ccc(C(F)(F)F)cc1 | 0.860 |
| C=C(C)/C=C(\C)c1ccc(C(F)(F)F)cc1 | 0.543 |
| C=C(C)/C(C)=C/c1ccc(C(F)(F)F)cc1 | 0.471 |
| Fc1ccc([C@@H]2CCC=C[C@H]2C(F)F)cc1 | 0.393 |
| Cc1ccc([C@@H]2CCC=C2C(F)(F)F)cc1 | 0.000 |